Deprotonation enthalpies, computed (gas phase, 298.15 K, ±2 kJ/mol)

COc1ccc(N)nc1

ion formed,atom,deprotonation enthalpy (kJ/mol)
COc1ccc([NH-])nc1,N,1529

CS(=O)Cc1ccco1

ion formed,atom,deprotonation enthalpy (kJ/mol)
CS(=O)[CH-]c1ccco1,C,1511
[CH2-]S(=O)Cc1ccco1,C,1556

C#CCC(=C)C

ion formed,atom,deprotonation enthalpy (kJ/mol)
[C-]#CCC(=C)C,C,1585

C#CCC=CC(=C)OC

ion formed,atom,deprotonation enthalpy (kJ/mol)
[C-]#CCC=CC(=C)OC,C,1581

CNc1cnsn1

ion formed,atom,deprotonation enthalpy (kJ/mol)
C[N-]c1cnsn1,N,1481

N#Cc1ccnc(S)n1

ion formed,atom,deprotonation enthalpy (kJ/mol)
N#Cc1ccnc([S-])n1,S,1373

CC(CO)N=[N+]=[N-]

ion formed,atom,deprotonation enthalpy (kJ/mol)
CC(C[O-])N=[N+]=[N-],O,1535

CC(=O)CC=NC(C)=O

ion formed,atom,deprotonation enthalpy (kJ/mol)
CC(=O)[CH-]C=NC(C)=O,C,1370
[CH2-]C(=O)CC=NC(C)=O,C,1489
[CH2-]C(=O)N=CCC(C)=O,C,1496

CC(=O)NCC#N

ion formed,atom,deprotonation enthalpy (kJ/mol)
CC(=O)[N-]CC#N,N,1440
CC(=O)N[CH-]C#N,C,1502
[CH2-]C(=O)NCC#N,C,1528